**Conformers (calculated, isolated molecules, atoms numbered as in the SMILES, hydrogens last, ±0.4 kJ/mol)**

CC(C)[C@H]1C[C@@H](Cl)[C@@H](N(C)C)[C@@H](NO)C1:

| conformer | shape | ΔE (kJ/mol) |
| --- | --- | --- |
| 1 | C1-C2-C4-C5 56°; C6-C8-N9-C10 -103°; C8-C12-N13-O14 -59°; C12-N13-O14-H36 -127°; C2 on C4 equatorial; Cl7 on C6 equatorial; N9 on C8 axial; N13 on C12 equatorial | 0.0 |
| 2 | C1-C2-C4-C5 63°; C6-C8-N9-C10 -102°; C8-C12-N13-O14 176°; C12-N13-O14-H36 125°; C2 on C4 equatorial; Cl7 on C6 equatorial; N9 on C8 axial; N13 on C12 equatorial | 5.5 |
| 3 | C1-C2-C4-C5 -68°; C6-C8-N9-C10 36°; C8-C12-N13-O14 82°; C12-N13-O14-H36 -71°; C2 on C4 equatorial; Cl7 on C6 equatorial; N9 on C8 axial; N13 on C12 equatorial; hydrogen bond O14-H···N9 1.97 Å | 8.1 |
| 4 | C1-C2-C4-C5 179°; C6-C8-N9-C10 -140°; C8-C12-N13-O14 -73°; C12-N13-O14-H36 122°; C2 on C4 equatorial; Cl7 on C6 equatorial; N9 on C8 axial; N13 on C12 equatorial | 13.8 |
| 5 | C1-C2-C4-C5 -65°; C6-C8-N9-C10 -139°; C8-C12-N13-O14 -72°; C12-N13-O14-H36 122°; C2 on C4 equatorial; Cl7 on C6 equatorial; N9 on C8 axial; N13 on C12 equatorial | 13.8 |

C#C[C@H](N)c1nc(Cl)no1:

| conformer | shape | ΔE (kJ/mol) |
| --- | --- | --- |
| 1 | C2-C3-N4-H13 -68°; C2-C3-C5-N6 88° | 0.0 |
| 2 | C2-C3-N4-H13 61°; C2-C3-C5-N6 -110° | 1.0 |
| 3 | C2-C3-N4-H13 -60°; C2-C3-C5-N6 107° | 1.1 |
| 4 | C2-C3-N4-H13 -175°; C2-C3-C5-N6 157° | 6.6 |
| 5 | C2-C3-N4-H13 166°; C2-C3-C5-N6 -142° | 7.1 |